Calculated positions (Å), relaxed positions (Å), forces (kcal/mol/Å, ±0.2) and work on the way back, half of force times distance (kcal/mol), distorted molecules. Atoms in the order of the SMILES, hydrogens last

## C=C[C@H](O/C=C\C(C)(C)C)C(C)=O

31
positions, relaxed positions, forces, work
C -1.721 2.646 -1.022 -1.695 2.655 -1.028 19.5 -7.9 -17.9 0.3
C -1.029 2.314 -2.103 -0.999 2.263 -2.093 20.4 -65.2 21.3 2.1
C -0.223 0.971 -2.198 -0.213 0.990 -2.163 3.3 66.3 56.8 1.6
O -0.443 0.291 -0.980 -0.398 0.256 -0.970 11.7 -38.0 0.8 0.9
C 0.029 -1.037 -0.999 0.070 -1.029 -1.022 8.4 24.0 -66.5 1.0
C 0.178 -1.792 0.066 0.166 -1.805 0.058 2.5 -22.8 0.3 0.1
C -0.186 -1.445 1.462 -0.198 -1.438 1.480 -8.1 30.9 5.2 0.2
C 0.560 -0.201 1.965 0.596 -0.217 1.950 30.9 0.7 -34.2 0.8
C -1.690 -1.129 1.556 -1.697 -1.140 1.576 2.3 -39.9 25.5 0.5
C 0.169 -2.595 2.330 0.134 -2.623 2.387 -25.9 -23.0 63.9 2.6
C 1.242 1.361 -2.389 1.259 1.359 -2.396 29.9 -0.5 -31.9 0.4
C 2.147 1.500 -1.178 2.124 1.520 -1.180 -31.9 15.9 21.3 0.5
O 1.669 1.565 -3.529 1.648 1.544 -3.526 -18.8 -4.9 32.9 0.3
H -1.733 2.059 -0.144 -1.747 2.044 -0.138 -1.5 -13.0 13.7 0.1
H -2.212 3.561 -1.033 -2.233 3.590 -1.039 -21.5 32.8 3.9 0.7
H -0.956 2.874 -2.974 -0.946 2.874 -2.985 -1.7 27.3 -30.3 0.2
H -0.519 0.414 -3.012 -0.533 0.402 -3.029 -17.6 -29.2 -43.6 0.7
H 0.332 -1.420 -2.045 0.341 -1.387 -2.009 -13.9 15.9 40.0 0.9
H 0.517 -2.819 -0.132 0.522 -2.810 -0.131 -2.4 13.2 1.4 0.1
H 0.368 0.669 1.316 0.370 0.655 1.340 -5.2 -6.1 9.4 0.2
H 1.658 -0.371 1.858 1.668 -0.409 1.895 -14.8 1.2 8.5 0.1
H 0.321 0.015 2.989 0.346 0.012 2.988 -3.1 2.9 10.7 0.0
H -1.933 -0.877 2.614 -1.964 -0.882 2.602 -0.6 -6.3 -15.9 0.1
H -1.952 -0.317 0.939 -1.970 -0.309 0.928 -6.1 22.0 -17.1 0.2
H -2.260 -2.027 1.225 -2.282 -2.011 1.279 3.5 14.8 8.7 0.3
H -0.431 -3.498 2.078 -0.425 -3.510 2.086 11.2 11.1 1.5 0.0
H -0.100 -2.345 3.428 -0.123 -2.393 3.422 8.6 -9.1 -37.0 0.2
H 1.224 -2.850 2.345 1.198 -2.859 2.345 3.5 0.6 -6.5 0.0
H 3.080 1.964 -1.477 3.078 1.945 -1.473 1.2 -3.0 -1.7 0.0
H 2.309 0.518 -0.688 2.274 0.551 -0.705 -3.2 15.1 -5.3 0.4
H 1.602 2.200 -0.448 1.623 2.158 -0.451 19.2 -25.9 -17.9 0.8

Sum of the work: 16.1 kcal/mol. Energy above the relaxed shape: 16.3 kcal/mol

## CSCNC(=O)Cc1ccc(N)cc1

28
positions, relaxed positions, forces, work
C 3.702 0.998 -0.105 3.708 1.039 -0.091 -25.0 41.7 53.8 1.2
S 2.962 1.337 -1.667 2.986 1.352 -1.711 8.5 16.9 -0.1 0.2
C 2.318 -0.236 -1.960 2.291 -0.286 -2.028 1.4 -84.9 -31.2 3.2
N 1.228 -0.690 -1.111 1.246 -0.662 -1.114 -32.1 34.3 14.1 0.2
C 1.483 -1.573 -0.066 1.461 -1.559 -0.117 23.7 -15.0 -59.3 1.1
O 2.547 -2.227 -0.012 2.503 -2.178 0.013 -43.6 29.8 11.8 1.8
C 0.271 -1.821 0.774 0.293 -1.788 0.838 30.1 46.8 65.4 3.2
C -0.833 -0.761 0.668 -0.858 -0.831 0.727 10.1 -45.2 18.7 2.0
C -1.930 -1.130 -0.065 -1.951 -1.106 -0.094 -64.0 42.1 -27.5 1.6
C -3.019 -0.246 -0.225 -2.995 -0.201 -0.238 73.6 50.6 66.7 1.6
C -2.964 1.082 0.492 -2.972 1.018 0.443 -87.7 -93.7 -108.9 6.0
N -3.978 2.002 0.199 -3.987 1.956 0.256 1.2 -0.1 10.2 0.3
C -1.951 1.313 1.275 -1.881 1.302 1.267 62.2 -85.3 -4.7 2.7
C -0.912 0.399 1.403 -0.845 0.390 1.402 26.3 -11.5 -7.1 0.9
H 4.519 0.333 -0.107 4.445 0.243 -0.147 15.1 -26.0 -7.6 0.8
H 2.929 0.698 0.706 2.938 0.774 0.628 29.5 10.7 -32.3 1.8
H 4.144 1.982 0.181 4.188 1.962 0.223 -10.3 -14.2 3.3 0.0
H 3.079 -1.126 -1.946 3.070 -1.040 -1.957 -22.5 43.4 8.4 1.9
H 1.984 -0.268 -3.003 1.912 -0.251 -3.048 -3.9 6.6 3.1 0.1
H 0.302 -0.098 -1.105 0.409 -0.104 -1.078 61.9 -38.2 4.3 3.5
H 0.736 -1.730 1.817 0.724 -1.771 1.839 -19.3 -10.7 -24.1 0.1
H -0.037 -2.837 0.641 -0.038 -2.813 0.661 -9.6 -9.7 -2.4 -0.1
H -1.999 -2.040 -0.605 -1.990 -2.047 -0.630 5.9 -18.2 -6.7 0.2
H -3.766 -0.472 -0.891 -3.832 -0.439 -0.882 -42.8 -8.9 -28.7 1.1
H -4.101 2.614 0.986 -4.102 2.603 1.017 -6.0 9.0 0.0 0.0
H -4.863 1.570 -0.037 -4.868 1.565 -0.032 5.1 0.9 0.6 0.0
H -1.867 2.138 1.765 -1.847 2.243 1.800 8.1 117.4 69.6 7.5
H -0.061 0.585 2.026 -0.011 0.631 2.049 4.0 11.6 10.6 0.5

Sum of the work: 43.2 kcal/mol. Energy above the relaxed shape: 43.0 kcal/mol

## C=C(CO/C=C/OC)C(C)(C)C

30
positions, relaxed positions, forces, work
C -0.514 -1.658 -2.095 -0.443 -1.676 -2.229 -2.9 -290.3 -513.9 36.9
C -0.436 -1.082 -1.145 -0.586 -0.935 -1.126 -54.3 317.8 478.3 32.0
C 0.448 0.179 -0.988 0.380 0.197 -0.914 -31.6 8.2 63.5 3.5
O 1.126 0.096 0.296 1.022 0.065 0.344 -66.6 -97.0 -7.5 4.8
C 1.872 1.007 0.789 1.911 1.050 0.662 22.6 170.2 -178.9 15.5
C 2.180 2.123 -0.128 2.212 2.114 -0.095 71.7 -39.8 164.9 4.0
O 3.177 3.120 0.173 3.107 3.091 0.226 -19.1 -31.4 66.2 2.9
C 3.791 2.981 1.611 3.777 2.927 1.457 62.0 -58.0 -152.7 12.9
C -1.725 -1.220 -0.010 -1.698 -1.150 -0.105 79.4 8.2 -118.1 7.0
C -2.273 0.073 0.292 -2.204 0.197 0.421 63.2 140.4 52.3 14.3
C -2.858 -1.897 -0.702 -2.877 -1.904 -0.717 2.5 -83.3 15.7 0.2
C -1.055 -1.963 1.034 -1.159 -1.976 1.072 -155.9 -96.1 14.5 9.0
H 0.313 -1.414 -2.825 0.381 -1.500 -2.907 -18.3 -14.8 1.2 0.0
H -1.253 -2.432 -2.590 -1.133 -2.463 -2.492 32.6 36.7 39.2 3.3
H -0.092 1.203 -1.005 -0.148 1.157 -0.946 8.6 -41.7 -1.6 0.7
H 1.137 0.152 -1.762 1.130 0.197 -1.710 39.3 4.1 -33.8 -0.9
H 2.386 0.942 1.645 2.362 0.864 1.623 30.6 -22.0 71.1 -0.3
H 1.833 2.462 -1.000 1.765 2.302 -1.057 -44.8 3.6 -76.7 3.4
H 4.390 3.844 1.584 4.453 3.769 1.554 16.5 21.3 14.5 -0.5
H 4.464 2.014 1.477 4.346 1.994 1.469 -30.0 44.7 17.7 1.3
H 3.121 2.891 2.352 3.070 2.926 2.290 -59.0 -2.5 55.0 -0.2
H -2.635 0.780 -0.510 -2.582 0.822 -0.390 7.9 -30.6 11.3 0.2
H -2.960 0.085 1.086 -3.020 0.029 1.125 -39.6 -14.1 17.9 1.9
H -1.486 0.807 0.930 -1.418 0.741 0.944 -29.3 -40.8 -43.3 0.0
H -3.329 -1.366 -1.465 -3.277 -1.380 -1.586 2.6 26.0 -42.6 2.5
H -3.682 -1.871 -0.006 -3.671 -1.994 0.025 -7.2 -20.5 17.2 1.5
H -2.636 -2.979 -1.067 -2.598 -2.912 -1.021 -12.7 41.4 18.7 1.6
H -1.963 -2.078 1.768 -1.955 -2.134 1.803 40.9 -12.6 -9.1 0.4
H -0.316 -1.607 1.540 -0.330 -1.471 1.560 101.2 70.1 60.8 4.7
H -0.730 -2.958 0.705 -0.814 -2.950 0.724 -10.3 2.8 -1.6 0.4

Sum of the work: 162.7 kcal/mol. Energy above the relaxed shape: 162.1 kcal/mol

## OC/C=C\C=C\Cl

14
positions, relaxed positions, forces, work
O 1.498 0.461 -2.403 1.518 0.505 -2.392 -1.6 4.3 0.4 0.1
C 1.543 0.373 -0.983 1.547 0.369 -0.975 18.3 -31.4 -4.8 0.1
C 0.808 -0.857 -0.528 0.796 -0.843 -0.528 -3.5 1.5 3.1 0.0
C -0.253 -0.866 0.302 -0.266 -0.866 0.294 -11.5 -9.7 6.0 0.1
C -0.900 0.290 0.967 -0.882 0.284 0.932 45.1 -30.3 -45.1 1.3
C -1.940 0.147 1.735 -1.935 0.145 1.743 -4.2 26.1 10.2 0.0
Cl -2.694 1.465 2.472 -2.701 1.485 2.504 -12.5 17.1 10.5 0.4
H 0.570 0.512 -2.655 0.598 0.513 -2.664 4.5 -0.7 0.7 0.1
H 1.169 1.254 -0.520 1.178 1.275 -0.492 -8.2 18.4 8.3 0.3
H 2.610 0.275 -0.705 2.602 0.269 -0.721 -11.3 3.0 -6.7 0.1
H 1.150 -1.812 -0.957 1.143 -1.779 -0.948 -3.7 12.7 5.0 0.2
H -0.718 -1.848 0.492 -0.719 -1.826 0.514 4.8 12.2 0.8 0.1
H -0.506 1.241 0.730 -0.493 1.276 0.750 5.0 22.1 0.5 0.4
H -2.341 -0.764 1.982 -2.382 -0.807 1.982 -21.1 -45.5 11.2 1.4

Sum of the work: 4.6 kcal/mol. Energy above the relaxed shape: 4.5 kcal/mol